Tautomers (calculated, isolated molecules, 298.15 K, ±0.02 eV):

{"tautomer_a": "CC(C)(C)CC(O)=CC=CC(N)=O", "tautomer_b": "CC(C)(C)CC(=O)C=CCC(N)=O", "delta_h_a_to_b_ev": -0.239, "delta_g_a_to_b_ev": -0.243}
{"tautomer_a": "CC(C)(C)C=C(O)C=CCC(=N)O", "tautomer_b": "CC(C)(C)CC(=O)C=CCC(N)=O", "delta_h_a_to_b_ev": -1.000, "delta_g_a_to_b_ev": -0.960}
{"tautomer_a": "CC(C)(C)CC(=O)C=CC=C(N)O", "tautomer_b": "CC(C)(C)CC(=O)C=CCC(N)=O", "delta_h_a_to_b_ev": -0.746, "delta_g_a_to_b_ev": -0.723}
{"tautomer_a": "CC(C)(C)C=C(O)C=CCC(N)=O", "tautomer_b": "CC(C)(C)CC(=O)C=CCC(N)=O", "delta_h_a_to_b_ev": -0.508, "delta_g_a_to_b_ev": -0.455}
{"tautomer_a": "C=Cc1cnc(C(=N)O)nc1", "tautomer_b": "C=Cc1cnc(C(N)=O)nc1", "delta_h_a_to_b_ev": -0.462, "delta_g_a_to_b_ev": -0.495}
{"tautomer_a": "CC(=N)OC=[N+]([O-])O", "tautomer_b": "CC(=N)OC[N+](=O)[O-]", "delta_h_a_to_b_ev": -0.780, "delta_g_a_to_b_ev": -0.765}
{"tautomer_a": "CN(C)CC(CCC(=N)O)C(C)(C)C", "tautomer_b": "CN(C)CC(CCC(N)=O)C(C)(C)C", "delta_h_a_to_b_ev": -0.424, "delta_g_a_to_b_ev": -0.444}
{"tautomer_a": "CN(C)CC(CC=C(N)O)C(C)(C)C", "tautomer_b": "CN(C)CC(CCC(N)=O)C(C)(C)C", "delta_h_a_to_b_ev": -1.015, "delta_g_a_to_b_ev": -1.003}